## Calculated reaction thermochemistry (isolated molecules, 298.15 K, machine-learned potential, ±0.6 kcal/mol)

| reaction | type | heat of reaction (kcal/mol) | ΔG (kcal/mol) |
| --- | --- | --- | --- |
| CC(C)(C#N)CCO + methane, C = CC(C)C#N + 1-propanol, CCCO | exchange of groups with methane | 4.5 | 1.6 |
| CC(C)(C#N)CCO + methane, C = hydrogen cyanide, C#N + CC(C)(C)CCO | exchange of groups with methane | 10.4 | 9.5 |
| CC(C)(C#N)CF + chlorine, ClCl = CC(C#N)(CF)CCl + hydrogen chloride, Cl | chlorination of a saturated carbon | -26.1 | -25.5 |
| CC(C)(C#N)CF + water, O = CC(C)(CF)C(N)=O | addition of water to the C≡N bond | -18.4 | -6.7 |
| CC(C)(C#N)CN + chlorine, ClCl = CC(C)(C#N)C(N)Cl + hydrogen chloride, Cl | chlorination of a saturated carbon | -33.3 | -32.5 |
| CC(C)(C#N)CN + water, O = CC(C)(CN)C(N)=O | addition of water to the C≡N bond | -18.1 | -6.1 |
| CC(C)(C#N)CO + chlorine, ClCl = CC(C#N)(CO)CCl + hydrogen chloride, Cl | chlorination of a saturated carbon | -26.7 | -26.1 |
| CC(C)(C#N)CO + methane, C = CC(C)(C)C#N + methanol, CO | exchange of groups with methane | 6.0 | 4.7 |